**Computed enthalpies of isomers (isolated molecules, 298.15 K, ±1.2 kJ/mol)**

C11H13N2O3P:

| isomer | ΔH relative to the lowest isomer listed (kJ/mol) |
| --- | --- |
| CP(C)[C@@H]1NC(=O)[C@@H]1c1ccc([N+](=O)[O-])cc1 | 1 |
| CP(C)[C@@H]1NC(=O)[C@H]1c1ccc([N+](=O)[O-])cc1 | 0 |

C6H11BrO:

| isomer | ΔH relative to the lowest isomer listed (kJ/mol) |
| --- | --- |
| O[C@@H](CBr)C1CCC1 | 102 |
| CC(=O)CC(C)(C)Br | 0 |
| CC(C)(C)C(=O)CBr | 28 |
| CC(=O)C(C)(C)CBr | 12 |
| CC(C)CO/C=C/Br | 123 |
| CC(=O)[C@@H](C)CCBr | 12 |

C9H15N5O4S2:

| isomer | ΔH relative to the lowest isomer listed (kJ/mol) |
| --- | --- |
| CO[C@@]1(CNC(=O)c2nnc(CN)s2)N[C@@H]1S(C)(=O)=O | 3 |
| CO[C@@]1(CNC(=O)c2nnc(CN)s2)N[C@H]1S(C)(=O)=O | 0 |

C10H19N:

| isomer | ΔH relative to the lowest isomer listed (kJ/mol) |
| --- | --- |
| CC[C@@H]1C=CCC[C@@H]1N(C)C | 5 |
| CC[C@@H]1C=CCC[C@H]1N(C)C | 0 |